# Conformers (calculated, isolated molecules, atoms numbered as in the SMILES, hydrogens last, ±0.1 kcal/mol)

## C/N=C(\CC(F)F)OC

| conformer | shape | energy above the lowest (kcal/mol) |
| --- | --- | --- |
| 1 | N2-C3-C4-C5 -108°; C3-C4-C5-F6 65°; N2-C3-O8-C9 1° | 0.00 |
| 2 | N2-C3-C4-C5 -104°; C3-C4-C5-F6 65°; N2-C3-O8-C9 1° | 0.04 |
| 3 | N2-C3-C4-C5 86°; C3-C4-C5-F6 -62°; N2-C3-O8-C9 -2° | 1.46 |

## C/N=C(/C[C@H]1CO1)OC

| conformer | shape | energy above the lowest (kcal/mol) |
| --- | --- | --- |
| 1 | N2-C3-C4-C5 91°; C3-C4-C5-C6 -34°; N2-C3-O8-C9 -178° | 0.00 |
| 2 | N2-C3-C4-C5 -93°; C3-C4-C5-C6 -156°; N2-C3-O8-C9 -171° | 0.25 |
| 3 | N2-C3-C4-C5 0°; C3-C4-C5-C6 96°; N2-C3-O8-C9 180° | 0.28 |
| 4 | N2-C3-C4-C5 -97°; C3-C4-C5-C6 92°; N2-C3-O8-C9 -167° | 1.52 |

## C/N=C(/CCOC)OC

| conformer | shape | energy above the lowest (kcal/mol) |
| --- | --- | --- |
| 1 | N2-C3-C4-C5 0°; C3-C4-C5-O6 -180°; C4-C5-O6-C7 -180°; N2-C3-O8-C9 179° | 0.00 |
| 2 | N2-C3-C4-C5 -80°; C3-C4-C5-O6 -66°; C4-C5-O6-C7 174°; N2-C3-O8-C9 180° | 0.43 |
| 3 | N2-C3-C4-C5 -77°; C3-C4-C5-O6 -64°; C4-C5-O6-C7 174°; N2-C3-O8-C9 175° | 0.47 |
| 4 | N2-C3-C4-C5 -96°; C3-C4-C5-O6 -175°; C4-C5-O6-C7 -178°; N2-C3-O8-C9 -165° | 1.48 |
| 5 | N2-C3-C4-C5 -3°; C3-C4-C5-O6 -179°; C4-C5-O6-C7 -83°; N2-C3-O8-C9 178° | 1.66 |